## Enthalpies of isomers (calculated, gas phase, 298.15 K)

### C8H13NOS (±0.9 kJ/mol)

isomer,relative enthalpy (kJ/mol)
C[S@@](=O)[C@H]1CC[C@H](C#N)CC1,0.0
C[S@@](=O)[C@H]1CC[C@@H](C#N)CC1,0.1

### C3H4BrClO3 (±1.5 kJ/mol)

isomer,relative enthalpy (kJ/mol)
O=C(OCCl)[C@@H](O)Br,0.0
O=C(OCBr)[C@@H](O)Cl,2.5

### C8H15NS (±0.8 kJ/mol)

isomer,relative enthalpy (kJ/mol)
C1C[C@@H]2CCNCS[C@@H]2C1,0.0
C1C[C@@H]2CCNCS[C@H]2C1,5.1

### C13H12N2O2S (±3 kJ/mol)

isomer,relative enthalpy (kJ/mol)
Cc1cc2[nH]c(S(N)(=O)=O)cc2c2ccccc12,0.0
NS(=O)(=O)c1ccc(/N=C/c2ccccc2)cc1,91.0
N#Cc1ccc(COc2nc(CCO)cs2)cc1,105.3
O=S(=O)(N[C@@H]1Cc2cccnc21)c1ccccc1,192.8
C#Cc1cc(S(C)(=O)=O)c2ccc(CN)cc2n1,247.5
CSc1cc(Cc2ccccc2)cc([N+](=O)[O-])n1,303.0